Conformers, computed (isolated molecules, atoms numbered as in the SMILES, hydrogens last, from a machine-learned potential, ±0.4 kJ/mol):

C[C@@H](O)/C=C/C(=O)c1ccc(C(F)(F)F)cc1

conformer	shape	ΔE (kJ/mol)
1	C1-C2-O3-H22 -173°; C1-C2-C4-C5 -111°; C4-C5-C6-O7 13°; C5-C6-C8-C9 -163°; C10-C11-C12-F13 95°	0.00
2	C1-C2-O3-H22 -54°; C1-C2-C4-C5 -120°; C4-C5-C6-O7 -9°; C5-C6-C8-C9 -17°; C10-C11-C12-F13 -36°	0.37
3	C1-C2-O3-H22 53°; C1-C2-C4-C5 -130°; C4-C5-C6-O7 -13°; C5-C6-C8-C9 -18°; C10-C11-C12-F13 85°	1.26
4	C1-C2-O3-H22 177°; C1-C2-C4-C5 118°; C4-C5-C6-O7 -11°; C5-C6-C8-C9 164°; C10-C11-C12-F13 83°	2.96
5	C1-C2-O3-H22 -180°; C1-C2-C4-C5 123°; C4-C5-C6-O7 -152°; C5-C6-C8-C9 36°; C10-C11-C12-F13 90°	4.49

C[C@@H](O)/C=C\C(=O)c1ccc(C(F)(F)F)cc1

conformer	shape	ΔE (kJ/mol)
1	C1-C2-O3-H22 -170°; C1-C2-C4-C5 162°; C4-C5-C6-O7 28°; C5-C6-C8-C9 17°; C10-C11-C12-F13 159°; hydrogen bond O3-H···O7 2.04 Å	0.00
2	C1-C2-O3-H22 -170°; C1-C2-C4-C5 161°; C4-C5-C6-O7 28°; C5-C6-C8-C9 17°; C10-C11-C12-F13 -29°; hydrogen bond O3-H···O7 2.05 Å	0.01
3	C1-C2-O3-H22 -170°; C1-C2-C4-C5 163°; C4-C5-C6-O7 26°; C5-C6-C8-C9 -164°; C10-C11-C12-F13 35°; hydrogen bond O3-H···O7 2.03 Å	0.04
4	C1-C2-O3-H22 63°; C1-C2-C4-C5 -97°; C4-C5-C6-O7 22°; C5-C6-C8-C9 -162°; C10-C11-C12-F13 38°; hydrogen bond O3-H···O7 1.84 Å	5.79